Enthalpies of isomers (calculated, gas phase, 298.15 K)

C7H10O (±0.18 kcal/mol)

isomer	relative enthalpy (kcal/mol)
C=CC/C=C/C(C)=O	0.0
C=CC/C=C\C(C)=O	1.9

C13H22ClN3O2 (±0.3 kcal/mol)

isomer	relative enthalpy (kcal/mol)
O=C(N[C@H]1CCCCN1)N[C@]12CC[C@H]1[C@@H](Cl)COC2	0.0
O=C(N[C@H]1CCCCN1)N[C@]12CC[C@H]1[C@H](Cl)COC2	0.6
O=C(N[C@H]1CCCCN1)N[C@]12CC[C@@H]1[C@@H](Cl)COC2	8.6
O=C(N[C@H]1CCCCN1)N[C@]12CC[C@@H]1[C@H](Cl)COC2	10.2

C14H15F3O (±0.3 kcal/mol)

isomer	relative enthalpy (kcal/mol)
COc1ccc([C@H]2C=CCC[C@@H]2C(F)(F)F)cc1	0.0
COc1ccc([C@H]2C=CCC[C@H]2C(F)(F)F)cc1	0.6

C5H7NO4 (±0.2 kcal/mol)

isomer	relative enthalpy (kcal/mol)
O=CCC(=O)O/N=C/CO	0.0
O=CCC(=O)O/N=C\CO	0.9

C8H14N2O2S2 (±0.6 kcal/mol)

isomer	relative enthalpy (kcal/mol)
C[C@]1(S(C)(=O)=O)C[C@@H](C#N)SCCN1	0.0
O/N=C/[C@H]1CN[C@H]2S[C@@H](O)SC[C@@H]2C1	26.0

C10H10OSi (±0.5 kcal/mol)

isomer	relative enthalpy (kcal/mol)
[SiH3]c1ccc(-c2ccco2)cc1	0.0
[SiH3]c1cccc(-c2ccco2)c1	0.1

C14H21N3O4S (±0.3 kcal/mol)

isomer	relative enthalpy (kcal/mol)
CCOc1ncnc(OC(=O)[C@H]2CCCC[C@H](OC)SC2)n1	0.0
CCOc1ncnc(OC(=O)[C@H]2CCCC[C@@H](OC)SC2)n1	0.5

C11H19N5O3S2 (±0.9 kcal/mol)

isomer	relative enthalpy (kcal/mol)
CS[C@H]1CC[C@H](NS(=O)(=O)c2cnncn2)CN[C@@H](O)C1	0.0
O=S(=O)(N[C@H]1CN[C@@H]2CCCC[C@H]2CSC1)c1nnno1	18.1